# Geometry (calculated, gas phase, Å, at the energy minimum)

31
C12H12N2O3S2
C -1.233 -1.074 -0.588
H 0.976 -0.314 3.414
S 3.261 0.666 0.020
N -1.262 -0.556 -1.869
N 2.543 -0.130 1.265
H -0.333 3.045 1.032
H -0.211 -3.353 1.207
C 0.232 -2.364 1.095
H -2.072 -0.895 0.066
O 0.159 -0.520 -3.727
H -1.065 1.145 -3.929
S 1.000 -1.757 -1.562
H 1.316 -2.443 1.193
C -0.652 0.934 2.747
H 1.957 2.405 -1.114
H -1.781 -0.387 -4.454
O -1.284 1.284 1.529
C 0.917 1.378 0.544
C 0.400 -0.148 2.500
H -1.428 0.554 3.404
C -0.865 0.198 -4.424
C 1.934 1.671 -0.323
C -0.438 2.018 0.663
C -0.157 -0.850 -2.475
O -1.231 -1.831 2.897
H -0.184 1.815 3.201
C -0.294 -1.490 2.215
H -0.943 2.044 -0.301
C 1.320 0.343 1.426
H -0.473 0.358 -5.422
C -0.109 -1.747 -0.229

Structure: COc1ncc(CC(=O)[C@@H]2COCc3csnc32)s1

30
C13H14N2O
H -3.246 -3.911 -2.826
C 2.803 3.014 0.802
C 1.604 3.357 1.420
C -0.562 0.411 0.522
H 4.353 0.370 -0.585
H 4.195 1.779 -1.627
C 0.600 1.312 0.631
H 3.657 3.675 0.877
H -2.082 1.791 0.911
C 4.204 1.448 -0.588
C -1.154 -1.788 -0.013
H -0.408 2.770 1.851
C -2.632 -3.467 0.052
N -1.810 -1.840 -1.210
H 1.890 0.037 -0.507
C 2.919 1.818 0.100
N -3.527 -3.083 -2.321
H -1.703 -1.197 -1.973
H -3.209 -4.315 0.377
C 1.811 0.975 0.026
H -1.299 -2.977 1.803
H -2.641 0.047 0.618
O -0.167 -0.873 0.196
C -2.724 -2.865 -1.179
H -4.499 -3.181 -2.072
H 5.057 1.914 -0.099
H 1.530 4.280 1.979
C -1.839 0.764 0.694
C 0.509 2.512 1.341
C -1.631 -2.776 0.801

Structure: C=C(Oc1ccc(N)[nH]1)c1cccc(C)c1